Calculated geometry of c1ccc(C[C@H]2CCCCC[C@H]3C[C@H]4OCCC[C@@H]4C[C@@H]32)nc1, C21H31NO (gas phase, Å, at the energy minimum)

54
c1ccc(C[C@H]2CCCCC[C@H]3C[C@H]4OCCC[C@@H]4C[C@@H]32)nc1
H -3.1566 -4.3899 2.2372
H -0.7730 -0.0385 -3.7410
H -0.4587 -2.2877 0.6437
H -2.0664 0.4497 -1.6744
H -0.8113 1.8033 2.1033
H 2.7878 2.6855 -1.1239
H 1.9195 2.0881 -3.3517
C -0.3576 1.8595 -0.0341
C -0.0783 2.2547 1.4381
C 3.5519 2.5533 2.4860
H 3.1478 0.9959 -2.7492
H 4.8039 0.8874 3.0527
H 4.3178 3.3066 2.6057
C -0.3029 0.4493 -2.8844
H -0.3277 -2.0542 -1.7990
C 2.1124 1.3132 -2.6025
H -3.1142 -1.6463 -0.6588
C -0.4600 0.3348 -0.2696
C -1.4530 -1.8247 0.6723
H -0.2098 3.3359 1.5076
H -1.3534 2.2666 -0.2480
C -1.0755 -0.0230 -1.6421
H -0.4467 1.5156 -3.0478
H -1.7376 -2.3337 2.7537
C 2.2736 2.9059 2.0796
H -3.1971 -5.1428 -0.1626
C -2.2532 -2.4632 1.8003
H 2.9638 -0.7533 2.7733
C 1.9964 1.9387 -1.2149
H -1.5427 -4.4807 1.5328
C 1.3022 1.9149 1.9267
H -1.7825 -1.7440 -2.7348
C 3.8252 1.2155 2.7356
C -3.0907 -4.0950 0.1118
C -2.4905 -3.9391 1.4990
C -1.2911 -1.5361 -1.7824
C 0.6473 2.6224 -0.9277
C -1.2879 -0.3239 0.8439
C -2.1144 -2.1135 -0.6601
H 0.5418 -0.1013 -0.2127
H 2.0222 3.9382 1.8792
C 2.7945 0.2980 2.5767
H -0.8062 -0.1525 1.8039
H -4.0856 -3.6289 0.0848
H -3.2170 -1.9489 1.8842
H -2.2813 0.1431 0.8815
H 1.4742 -0.2735 -3.8679
H 0.8415 3.5765 -0.4318
O -2.2710 -3.5067 -0.8831
C 1.1999 0.1240 -2.8891
H 0.1806 2.8912 -1.8734
H 1.4123 -0.6760 -2.1753
H 2.2160 1.1852 -0.4556
N 1.5614 0.6244 2.1846

Rotational constants (GHz): 0.391, 0.181, 0.143